Tautomeric equilibria (calculated, isolated molecules, 298.15 K, ±1.7 to 4 kJ/mol)

{"tautomer_a": "Nc1cnccc1C=O", "tautomer_b": "N=C1C=NC=CC1=CO", "delta_h_a_to_b_kj_per_mol": 77, "delta_g_a_to_b_kj_per_mol": 80}
{"tautomer_a": "Nc1cnccc1C=O", "tautomer_b": "N=C1C=NC=CC1C=O", "delta_h_a_to_b_kj_per_mol": 150, "delta_g_a_to_b_kj_per_mol": 147}
{"tautomer_a": "CC(=O)Oc1ccc(F)cn1", "tautomer_b": "C=C(O)Oc1ccc(F)cn1", "delta_h_a_to_b_kj_per_mol": 90, "delta_g_a_to_b_kj_per_mol": 95}
{"tautomer_a": "CC(=O)NC(NC(=O)c1ncc(N)nn1)c1ccc(C(C)=O)nn1", "tautomer_b": "CC(=O)NC(NC(O)=C1N=CC(=N)N=N1)c1ccc(C(C)=O)nn1", "delta_h_a_to_b_kj_per_mol": 115, "delta_g_a_to_b_kj_per_mol": 115}
{"tautomer_a": "CC(=O)NC(NC(=O)c1ncc(N)nn1)c1ccc(C(C)=O)nn1", "tautomer_b": "C=C(O)c1ccc(C(N=C(C)O)NC(=O)c2ncc(N)nn2)nn1", "delta_h_a_to_b_kj_per_mol": 74, "delta_g_a_to_b_kj_per_mol": 82}
{"tautomer_a": "CC(=O)NC(NC(=O)c1ncc(N)nn1)c1ccc(C(C)=O)nn1", "tautomer_b": "C=C(O)c1ccc(C(NC(C)=O)NC(=O)c2ncc(N)nn2)nn1", "delta_h_a_to_b_kj_per_mol": 40, "delta_g_a_to_b_kj_per_mol": 43}
{"tautomer_a": "CC(=O)NC(NC(=O)c1ncc(N)nn1)c1ccc(C(C)=O)nn1", "tautomer_b": "C=C(O)NC(NC(=O)c1ncc(=N)[nH]n1)c1ccc(C(C)=O)nn1", "delta_h_a_to_b_kj_per_mol": 136, "delta_g_a_to_b_kj_per_mol": 139}
{"tautomer_a": "NCCC(=O)c1cccc(Cc2ccccc2)c1", "tautomer_b": "NCC=C(O)c1cccc(Cc2ccccc2)c1", "delta_h_a_to_b_kj_per_mol": 33, "delta_g_a_to_b_kj_per_mol": 34}
{"tautomer_a": "CC(=O)NC1COC(C(C)(C)C)C1", "tautomer_b": "CC(O)=NC1COC(C(C)(C)C)C1", "delta_h_a_to_b_kj_per_mol": 53, "delta_g_a_to_b_kj_per_mol": 59}
{"tautomer_a": "CC(=O)NC1COC(C(C)(C)C)C1", "tautomer_b": "C=C(O)NC1COC(C(C)(C)C)C1", "delta_h_a_to_b_kj_per_mol": 107, "delta_g_a_to_b_kj_per_mol": 108}
{"tautomer_a": "CC(=O)C(C)Cc1ccccc1", "tautomer_b": "CC(O)=C(C)Cc1ccccc1", "delta_h_a_to_b_kj_per_mol": 50, "delta_g_a_to_b_kj_per_mol": 49}
{"tautomer_a": "CC(=O)C(C)Cc1ccccc1", "tautomer_b": "C=C(O)C(C)Cc1ccccc1", "delta_h_a_to_b_kj_per_mol": 50, "delta_g_a_to_b_kj_per_mol": 52}
{"tautomer_a": "CC(=O)Nc1cc2cnncc2c(OC(F)(F)F)c1[N+](=O)[O-]", "tautomer_b": "CC(O)=Nc1cc2cnncc2c(OC(F)(F)F)c1[N+](=O)[O-]", "delta_h_a_to_b_kj_per_mol": 49, "delta_g_a_to_b_kj_per_mol": 49}
{"tautomer_a": "CC(=O)Nc1cc2cnncc2c(OC(F)(F)F)c1[N+](=O)[O-]", "tautomer_b": "C=C(O)Nc1cc2cnncc2c(OC(F)(F)F)c1[N+](=O)[O-]", "delta_h_a_to_b_kj_per_mol": 100, "delta_g_a_to_b_kj_per_mol": 103}
{"tautomer_a": "CC(=O)Nc1cc2cnncc2c(OC(F)(F)F)c1[N+](=O)[O-]", "tautomer_b": "C=C(O)N=c1cc2cn[nH]cc-2c(OC(F)(F)F)c1[N+](=O)[O-]", "delta_h_a_to_b_kj_per_mol": 154, "delta_g_a_to_b_kj_per_mol": 156}
{"tautomer_a": "C=Cc1c(Cl)ncc(C(C)=O)c1O", "tautomer_b": "C=Cc1c(Cl)[nH]cc(C(=C)O)c1=O", "delta_h_a_to_b_kj_per_mol": 80, "delta_g_a_to_b_kj_per_mol": 80}
{"tautomer_a": "C=Cc1c(Cl)ncc(C(C)=O)c1O", "tautomer_b": "C=CC1=C(Cl)N=CC(C(C)=O)C1=O", "delta_h_a_to_b_kj_per_mol": 122, "delta_g_a_to_b_kj_per_mol": 117}
{"tautomer_a": "C=Cc1c(Cl)ncc(C(C)=O)c1O", "tautomer_b": "C=Cc1c(Cl)[nH]cc(C(C)=O)c1=O", "delta_h_a_to_b_kj_per_mol": 40, "delta_g_a_to_b_kj_per_mol": 38}
{"tautomer_a": "CN(c1cc2c(cn1)OCC2)c1ccn[nH]1", "tautomer_b": "CN(c1cc2c(cn1)OCC2)c1cc[nH]n1", "delta_h_a_to_b_kj_per_mol": 5, "delta_g_a_to_b_kj_per_mol": 5}
{"tautomer_a": "CON1CCC(Br)CC1=O", "tautomer_b": "CON1CCC(Br)C=C1O", "delta_h_a_to_b_kj_per_mol": 65, "delta_g_a_to_b_kj_per_mol": 66}
{"tautomer_a": "COC(=O)COC(=O)CC=O", "tautomer_b": "COC(O)=COC(=O)C=CO", "delta_h_a_to_b_kj_per_mol": 114, "delta_g_a_to_b_kj_per_mol": 117}
{"tautomer_a": "COC(=O)COC(=O)CC=O", "tautomer_b": "COC(O)=COC(=O)CC=O", "delta_h_a_to_b_kj_per_mol": 109, "delta_g_a_to_b_kj_per_mol": 112}
{"tautomer_a": "COC(=O)COC(=O)CC=O", "tautomer_b": "COC(=O)COC(=O)C=CO", "delta_h_a_to_b_kj_per_mol": -10, "delta_g_a_to_b_kj_per_mol": -5}
{"tautomer_a": "O=C(OCF)c1cccc(O)c1", "tautomer_b": "O=C1C=CC=C(C(=O)OCF)C1", "delta_h_a_to_b_kj_per_mol": 77, "delta_g_a_to_b_kj_per_mol": 74}